Proton affinities, computed (isolated molecules, 298.15 K, machine-learned potential, ±0.6 kcal/mol):

**CCc1ccc2ccc(C(F)(F)F)nc2c1**

ion formed                      atom  proton affinity (kcal/mol)
CCc1ccc2ccc(C(F)(F)F)[nH+]c2c1  N     221.7

**CCc1ccc2ccc(C(N)=O)cc2n1**

ion formed                    atom  proton affinity (kcal/mol)
CCc1ccc2ccc(C(N)=O)cc2[nH+]1  N     229.9
CCc1ccc2ccc(C(N)=[OH+])cc2n1  O     215.9

**CCc1ccc2ccc(C(N)=O)nc2c1**

ion formed                    atom  proton affinity (kcal/mol)
CCc1ccc2ccc(C(N)=O)[nH+]c2c1  N     227.9
CCc1ccc2ccc(C(N)=[OH+])nc2c1  O     219.2

**CCc1ccc2ccc(C)cc2n1**

ion formed               atom  proton affinity (kcal/mol)
CCc1ccc2ccc(C)cc2[nH+]1  N     235.1